# Reaction energies, calculated (isolated molecules, 298.15 K, ±0.6 kcal/mol)

reaction: ΔH (kcal/mol); Gibbs energy of reaction (kcal/mol); log10 K
CS(=O)(=O)N1CCC(Cl)C1 = CS(=O)(=O)N1CC=CC1 + Cl: 15.3; 4.1; -3.0
CS(=O)(=O)N1CCC(Cl)C1 = CS(=O)(=O)N1C=CCC1 + Cl: 13.2; 2.1; -1.5
C=CC=CC(=O)CCl + Cl = CC(Cl)C=CC(=O)CCl: -11.8; -1.1; 0.8
C=CC=CC(=O)CCl + C = C=CC=CC + O=CCCl: 10.5; 8.2; -6.0
CP(C)CC(=O)C=[N+]=[N-] + ClCl = CP(C)C(Cl)C(=O)C=[N+]=[N-] + Cl: -26.8; -26.5; 19.4
CP(C)CC(=O)C=[N+]=[N-] + [H][H] = CP(C)CC(O)C=[N+]=[N-]: -4.0; 4.2; -3.1